**Computed conformers of O=C(O)C/C=C/C=C/C=C/CCl (gas phase, atoms numbered as in the SMILES, hydrogens last, ±0.4 kJ/mol)**

conformer  shape                                                                                         energy above the lowest (kJ/mol)
1          O1-C2-O3-H13 0°; O1-C2-C4-C5 12°; C2-C4-C5-C6 130°; C5-C6-C7-C8 179°; C7-C8-C9-C10 178°       0.0
2          O1-C2-O3-H13 -1°; O1-C2-C4-C5 121°; C2-C4-C5-C6 -117°; C5-C6-C7-C8 -180°; C7-C8-C9-C10 -179°  1.4
3          O1-C2-O3-H13 -1°; O1-C2-C4-C5 -12°; C2-C4-C5-C6 -128°; C5-C6-C7-C8 -179°; C7-C8-C9-C10 -179°  3.7
4          O1-C2-O3-H13 1°; O1-C2-C4-C5 -122°; C2-C4-C5-C6 115°; C5-C6-C7-C8 179°; C7-C8-C9-C10 179°     4.7
5          O1-C2-O3-H13 1°; O1-C2-C4-C5 27°; C2-C4-C5-C6 8°; C5-C6-C7-C8 180°; C7-C8-C9-C10 -180°        6.9